Reaction thermochemistry (calculated, gas phase, 298.15 K, ±4 kJ/mol):

reaction: type | heat of reaction (kJ/mol) | Gibbs energy of reaction (kJ/mol)
COc1ccc(C2CCC(=O)N2)cc1Cl + Cl (hydrogen chloride) ⇌ COc1ccc(C2CCC(=O)N2)cc1 + ClCl (chlorine): reverse of the chlorination of the aromatic ring | 115 | 113
COc1ccc(C2CCC(=O)N2)c(Cl)c1 + Cl (hydrogen chloride) ⇌ COc1ccc(C2CCC(=O)N2)cc1 + ClCl (chlorine): reverse of the chlorination of the aromatic ring | 124 | 120
COc1ccc(C2CCC(=O)N2)cc1[N+](=O)[O-] + O (water) ⇌ COc1ccc(C2CCC(=O)N2)cc1 + O[N+](=O)[O-] (nitric acid): reverse of the nitration of the aromatic ring with nitric acid | 102 | 97
COc1ccc(C2CCC(=O)N2)c([N+](=O)[O-])c1 + O (water) ⇌ COc1ccc(C2CCC(=O)N2)cc1 + O[N+](=O)[O-] (nitric acid): reverse of the nitration of the aromatic ring with nitric acid | 117 | 109
O=C1CCC(c2ccc(OCCl)cc2)N1 + Cl (hydrogen chloride) ⇌ COc1ccc(C2CCC(=O)N2)cc1 + ClCl (chlorine): reverse of the chlorination of a saturated carbon | 125 | 122
COc1ccc(C2(Cl)CCC(=O)N2)cc1 + Cl (hydrogen chloride) ⇌ COc1ccc(C2CCC(=O)N2)cc1 + ClCl (chlorine): reverse of the chlorination of a saturated carbon | 137 | 133